Tautomeric equilibria (computed, gas phase, 298.15 K, ±1.5 to 3 kJ/mol)

tautomer A                          tautomer B                          ΔH (A to B) (kJ/mol)  ΔG (A to B) (kJ/mol)  B at equilibrium (%)
COC(=O)c1cc(N(C)C)n[nH]1            COC(=O)C1C=C(N(C)C)N=N1             122                   122                   <1
COC(=O)c1cc(N(C)C)n[nH]1            COC(O)=C1C=C(N(C)C)N=N1             132                   133                   <1
COC(=O)c1cc(N(C)C)n[nH]1            COC(=O)c1cc(N(C)C)[nH]n1            19                    19                    <1
COC(=O)c1cc(OC(C)=O)[nH]n1          C=C(O)OC1=CC(C(=O)OC)N=N1           228                   228                   <1
COC(=O)c1cc(OC(C)=O)[nH]n1          C=C(O)Oc1cc(C(=O)OC)n[nH]1          117                   117                   <1
COC(=O)c1cc(OC(C)=O)[nH]n1          C=C(O)OC1=CC(=C(O)OC)N=N1           216                   220                   <1
COC(=O)c1cc(OC(C)=O)[nH]n1          C=C(O)Oc1cc(C(=O)OC)[nH]n1          87                    91                    <1
COC(=O)c1cc(OC(C)=O)n[nH]1          C=C(O)OC1=CC(=C(O)OC)N=N1           228                   233                   <1
COC(=O)c1cc(OC(C)=O)n[nH]1          COC(O)=C1C=C(OC(C)=O)N=N1           129                   130                   <1
COC(=O)c1cc(OC(C)=O)n[nH]1          C=C(O)OC1=CC(C(=O)OC)N=N1           240                   241                   <1
COC(=O)c1cc(OC(C)=O)n[nH]1          COC(=O)c1cc(OC(C)=O)[nH]n1          12                    13                    <1
COC(=O)c1cc(P(C)C)[nH]n1            COC(=O)C1C=C(P(C)C)N=N1             127                   126                   <1
COC(=O)c1cc(P(C)C)[nH]n1            COC(=O)c1cc(P(C)C)n[nH]1            -4                    -4                    83
COC(=O)c1cc(P(C)C)[nH]n1            COC(O)=C1C=C(P(C)C)N=N1             126                   127                   <1
COC(=O)c1ccn[nH]1                   COC(=O)c1cc[nH]n1                   10                    9                     2
COC(=O)c1ccn[nH]1                   COC(O)=C1C=CN=N1                    136                   137                   <1
COC(=O)c1ccn[nH]1                   COC(=O)C1C=CN=N1                    137                   136                   <1
COCc1cc(-c2ccc(C(F)(F)F)cc2)[nH]n1  COCc1cc(-c2ccc(C(F)(F)F)cc2)n[nH]1  -7                    -6                    92
COCc1cc(C(N)=O)n[nH]1               COCC1=CC(=C(N)O)N=N1                112                   114                   <1
COCc1cc(C(N)=O)n[nH]1               COCc1cc(C(=N)O)[nH]n1               58                    59                    <1
COCc1cc(C(N)=O)n[nH]1               COCc1cc(C(=N)O)n[nH]1               54                    57                    <1
COCc1cc(C(N)=O)n[nH]1               COCc1cc(C(N)=O)[nH]n1               5                     3                     25
COCc1cc[nH]n1                       COCc1ccn[nH]1                       0                     0                     47
COc1cc(C(=O)O)n[nH]1                COc1cc(C(=O)O)[nH]n1                -12                   -12                   >99
COc1cc(C(=O)O)n[nH]1                COC1=CC(=C(O)O)N=N1                 124                   124                   <1
COc1cc(C(=O)O)n[nH]1                COC1=CC(C(=O)O)N=N1                 121                   121                   <1
COc1cc(C(N)=O)n[nH]1                COc1cc(C(=N)O)[nH]n1                48                    50                    <1
COc1cc(C(N)=O)n[nH]1                COc1cc(C(=N)O)n[nH]1                55                    58                    <1
COc1cc(C(N)=O)n[nH]1                COC1=CC(C(N)=O)N=N1                 113                   115                   <1
COc1cc(C(N)=O)n[nH]1                COc1cc(C(N)=O)[nH]n1                -4                    -6                    92
COc1cc(C=O)[nH]n1                   COC1=CC(C=O)N=N1                    132                   130                   <1
COc1cc(C=O)[nH]n1                   COc1cc(C=O)n[nH]1                   9                     8                     3
COc1cc(C=O)[nH]n1                   COC1=CC(=CO)N=N1                    101                   103                   <1
COc1cc(CN)n[nH]1                    COc1cc(CN)[nH]n1                    -15                   -13                   >99